**Heats of reaction (computed, gas phase, 298.15 K, from a machine-learned potential, ±0.03 eV)**

{"reaction": "N#CN1CC(C(F)(F)F)CC1=O + chlorine (ClCl) -> N#CN1C(=O)CC(C(F)(F)F)C1Cl + hydrogen chloride (Cl)", "delta_h_ev": -1.216}
{"reaction": "N#CN1CC(C(F)(F)F)CC1=O + chlorine (ClCl) -> N#CN1CC(C(F)(F)F)C(Cl)C1=O + hydrogen chloride (Cl)", "delta_h_ev": -1.018}
{"reaction": "N#CN1CC(C(F)(F)F)CC1=O + methane (C) -> CC1CC(=O)N(C#N)C1 + fluoroform (FC(F)F)", "delta_h_ev": 0.247}
{"reaction": "N#CN1CC(C(F)(F)F)CC1=O + water (O) -> NC(=O)N1CC(C(F)(F)F)CC1=O", "delta_h_ev": -1.687}
{"reaction": "N#CN1CC(C(N)=O)CC1=O + chlorine (ClCl) -> N#CN1CC(C(N)=O)C(Cl)C1=O + hydrogen chloride (Cl)", "delta_h_ev": -1.116}
{"reaction": "N#CN1CC(C(N)=O)CC1=O + chlorine (ClCl) -> N#CN1CC(Cl)(C(N)=O)CC1=O + hydrogen chloride (Cl)", "delta_h_ev": -1.259}
{"reaction": "N#CN1CC(C(N)=O)CC1=O + methane (C) -> CC1CC(=O)N(C#N)C1 + formamide (NC=O)", "delta_h_ev": 0.285}
{"reaction": "N#CN1CC(C(N)=O)CC1=O + water (O) -> NC(=O)C1CC(=O)N(C(N)=O)C1", "delta_h_ev": -1.657}
{"reaction": "N#CN1CC(C(N)=O)CC1=O + water (O) -> ammonia (N) + N#CN1CC(C(=O)O)CC1=O", "delta_h_ev": 0.084}
{"reaction": "N#CN1CC(C2CC2)CC1=O + hydrogen ([H][H]) -> CCCC1CC(=O)N(C#N)C1", "delta_h_ev": -1.562}
{"reaction": "N#CN1CC(C2CC2)CC1=O + chlorine (ClCl) -> N#CN1C(=O)CC(C2CC2)C1Cl + hydrogen chloride (Cl)", "delta_h_ev": -1.315}
{"reaction": "N#CN1CC(C2CC2)CC1=O + water (O) -> NC(=O)N1CC(C2CC2)CC1=O", "delta_h_ev": -1.632}
{"reaction": "N#CN1CC(C2CC2)CC1=O + hydrogen ([H][H]) -> CC(C)C1CC(=O)N(C#N)C1", "delta_h_ev": -1.637}
{"reaction": "N#CN1CC(C2CC2)CC1=O + chlorine (ClCl) -> N#CN1CC(C2(Cl)CC2)CC1=O + hydrogen chloride (Cl)", "delta_h_ev": -1.276}
{"reaction": "N#CN1CC(C=O)CC1=O + hydrogen peroxide (OO) -> N#CN1CC(C(=O)O)CC1=O + water (O)", "delta_h_ev": -3.836}
{"reaction": "N#CN1CC(C=O)CC1=O + water (O) -> NC(=O)N1CC(C=O)CC1=O", "delta_h_ev": -1.681}
{"reaction": "N#CN1CC(C=O)CC1=O + chlorine (ClCl) -> N#CN1C(=O)CC(C=O)C1Cl + hydrogen chloride (Cl)", "delta_h_ev": -1.245}
{"reaction": "N#CN1CC(C=O)CC1=O + methanol (CO) -> COC(O)C1CC(=O)N(C#N)C1", "delta_h_ev": -0.631}
{"reaction": "N#CN1CC(C=O)CC1=O + hydrogen cyanide (C#N) -> N#CC(O)C1CC(=O)N(C#N)C1", "delta_h_ev": -0.597}
{"reaction": "N#CN1CC(C=O)CC1=O + methylamine (CN) -> CN=CC1CC(=O)N(C#N)C1 + water (O)", "delta_h_ev": -0.296}
{"reaction": "N#CN1CC(C=O)CC1=O + chlorine (ClCl) -> N#CN1CC(Cl)(C=O)CC1=O + hydrogen chloride (Cl)", "delta_h_ev": -1.199}
{"reaction": "N#CN1CC(C=O)CC1=O + methane (C) -> formaldehyde (C=O) + CC1CC(=O)N(C#N)C1", "delta_h_ev": 0.325}